Calculated tautomers (gas phase, 298.15 K, ±3 kJ/mol)

| tautomer A | tautomer B | ΔH (A to B) (kJ/mol) | ΔG (A to B) (kJ/mol) |
| --- | --- | --- | --- |
| C=C(O)OCCc1cccc(OC(=C)O)c1 | CC(=O)OCCc1cccc(OC(C)=O)c1 | -205 | -215 |
| C=C(O)OCCc1cccc(OC(C)=O)c1 | CC(=O)OCCc1cccc(OC(C)=O)c1 | -95 | -101 |
| C=C(O)Oc1cccc(CCOC(C)=O)c1 | CC(=O)OCCc1cccc(OC(C)=O)c1 | -103 | -107 |